Conformers of C=C(C)[C@H]1N[C@H]1OC(F)(F)F, calculated (gas phase, atoms numbered as in the SMILES, hydrogens last, from a machine-learned potential, ±0.004 eV):

{"conformer": "1", "shape": "C1-C2-C4-N5 161°; N5-C6-O7-C8 165°; C6-O7-C8-F9 -59°", "energy_above_the_lowest_ev": 0.000}
{"conformer": "2", "shape": "C1-C2-C4-N5 26°; N5-C6-O7-C8 -84°; C6-O7-C8-F9 -57°", "energy_above_the_lowest_ev": 0.026}
{"conformer": "3", "shape": "C1-C2-C4-N5 -1°; N5-C6-O7-C8 169°; C6-O7-C8-F9 -60°", "energy_above_the_lowest_ev": 0.047}
{"conformer": "4", "shape": "C1-C2-C4-N5 -116°; N5-C6-O7-C8 -86°; C6-O7-C8-F9 62°", "energy_above_the_lowest_ev": 0.108}
{"conformer": "5", "shape": "C1-C2-C4-N5 -120°; N5-C6-O7-C8 -166°; C6-O7-C8-F9 -55°", "energy_above_the_lowest_ev": 0.149}